# Isomers (computed, gas phase, 298.15 K)

## C15H23N3O2S (±0.013 eV)

isomer: enthalpy above the lowest of these (eV)
- CCOc1ccnc([C@@H](O)[C@H]2CN[C@@H]3SCCC[C@@H]3C2)n1: 0.251
- CCOc1ccnc([C@@H](O)[C@@H]2CN[C@@H]3SCCC[C@@H]3C2)n1: 0.069
- CCOc1ccnc([C@@H](O)[C@@H]2CN[C@@H]3SCCC[C@H]3C2)n1: 0.030
- CCOc1ccnc([C@@H](O)[C@@H]2CN[C@H]3SCCC[C@H]3C2)n1: 0.000

## C7H11NO3S (±0.02 eV)

- CC#CCN(C=O)CS(C)(=O)=O: 2.924
- CC(=O)N[C@@H]1C=C(S(C)(=O)=O)C1: 2.511
- C=C[C@@H](N/C=C\C=O)S(C)(=O)=O: 2.498
- C=CC[C@@H]1NC(=O)[C@H]1S(C)(=O)=O: 2.176
- C=C(/C=C/S(C)(=O)=O)NC(C)=O: 1.956
- COC(=O)N1C[C@@H](SC)CC1=O: 0.499
- CS[C@@H]1C(=O)OC[C@@H]1NC(C)=O: 0.447
- CSC(=O)CCC(=O)NC(C)=O: 0.000

## C10H12N2OS (±0.03 eV)

- COc1cc(C(C)C)c2nsnc2c1: 0.268
- CC(C)c1ccc(CO)c2nsnc12: 0.000

## C9H19NO (±0.009 eV)

- CN(C)[C@@H]1CCCC[C@H]1CO: 0.044
- CN(C)[C@@H]1CCCC[C@@H]1CO: 0.000

## C10H9N3O3 (±0.03 eV)

- CC(=O)Nc1c[nH]c2cc([N+](=O)[O-])ccc12: 3.869
- COC(=O)c1nc2ccc(C(N)=O)cc2[nH]1: 0.742
- CC(=O)Oc1ccc2nc(C(N)=O)[nH]c2c1: 0.493
- COC(=O)c1ccc2nc(C(N)=O)[nH]c2c1: 0.431
- CC(=O)Nc1ccc2nc(C(=O)O)[nH]c2c1: 0.338
- CC(=O)Nc1nc2ccc(C(=O)O)cc2[nH]1: 0.000

## C10H12BF3N2O2 (±0.012 eV)

- Cc1ncc2c(n1)[C@@H](B(O)O)[C@@H](C(F)(F)F)CC2: 0.219
- Cc1ncc2c(n1)[C@@H](B(O)O)[C@H](C(F)(F)F)CC2: 0.000

## C7H11NO4 (±0.01 eV)

- CN(C)[C@@H]1C[C@@H](C(=O)O)OC1=O: 0.028
- CN(C)[C@@H]1C[C@H](C(=O)O)OC1=O: 0.000

## C14H24F3N (±0.012 eV)

- FC(F)(F)[C@@H]1CCCNC[C@H]2CCCCCC[C@H]21: 0.195
- FC(F)(F)[C@@H]1CCCNC[C@H]2CCCCCC[C@@H]21: 0.168
- FC(F)(F)[C@@H]1CCCNC[C@@H]2CCCCCC[C@H]21: 0.146
- FC(F)(F)[C@@H]1CCCNC[C@@H]2CCCCCC[C@@H]21: 0.000